Calculated conformers (isolated molecules, atoms numbered as in the SMILES, hydrogens last, machine-learned potential, ±0.4 kJ/mol)

**COC(=O)[C@H]1CN(C)CCO1**

conformer,shape,relative energy (kJ/mol)
1,C1-O2-C3-O4 1°; O2-C3-C5-C6 55°; C3 on C5 axial; C8 on N7 equatorial,0.00
2,C1-O2-C3-O4 -1°; O2-C3-C5-C6 -137°; C3 on C5 axial; C8 on N7 equatorial,1.85

**CN(C)[C@]1(/C=N/O)CSCO[C@H]1S**

conformer,shape,relative energy (kJ/mol)
1,C1-N2-C4-C5 -150°; N2-C4-C5-N6 -115°; C5-N6-O7-H21 179°; O11-C12-S13-H27 -55°; N2 on C4 axial; C5 on C4 equatorial; S13 on C12 axial,0.00
2,C1-N2-C4-C5 65°; N2-C4-C5-N6 -100°; C5-N6-O7-H21 176°; O11-C12-S13-H27 -45°; N2 on C4 equatorial; C5 on C4 axial; S13 on C12 equatorial,3.46
3,C1-N2-C4-C5 -171°; N2-C4-C5-N6 -122°; C5-N6-O7-H21 179°; O11-C12-S13-H27 83°,7.72
4,C1-N2-C4-C5 -167°; N2-C4-C5-N6 24°; C5-N6-O7-H21 -180°; O11-C12-S13-H27 108°; N2 on C4 equatorial; C5 on C4 axial; S13 on C12 equatorial,8.48

**CN(C)[C@]1(/C=N/O)CSCO[C@@H]1S**

conformer,shape,relative energy (kJ/mol)
1,C1-N2-C4-C5 -62°; N2-C4-C5-N6 87°; C5-N6-O7-H21 -176°; O11-C12-S13-H27 44°; N2 on C4 equatorial; C5 on C4 axial; S13 on C12 axial,0.00
2,C1-N2-C4-C5 -53°; N2-C4-C5-N6 -83°; C5-N6-O7-H21 177°; O11-C12-S13-H27 41°; N2 on C4 equatorial; C5 on C4 axial; S13 on C12 axial,1.15
3,C1-N2-C4-C5 -56°; N2-C4-C5-N6 -83°; C5-N6-O7-H21 176°; O11-C12-S13-H27 -147°; N2 on C4 equatorial; C5 on C4 axial; S13 on C12 axial,2.77
4,C1-N2-C4-C5 -74°; N2-C4-C5-N6 97°; C5-N6-O7-H21 -176°; O11-C12-S13-H27 58°; N2 on C4 equatorial; C5 on C4 axial; S13 on C12 axial,7.03
5,C1-N2-C4-C5 -68°; N2-C4-C5-N6 -40°; C5-N6-O7-H21 180°; O11-C12-S13-H27 56°; N2 on C4 equatorial; C5 on C4 axial; S13 on C12 axial,18.18

**CN(C)[C@]1(/C=N\O)CSCO[C@H]1S**

conformer,shape,relative energy (kJ/mol)
1,C1-N2-C4-C5 -167°; N2-C4-C5-N6 28°; C5-N6-O7-H21 -4°; O11-C12-S13-H27 73°; N2 on C4 equatorial; C5 on C4 axial; S13 on C12 equatorial; hydrogen bond O7-H···N2 1.80 Å,0.00
2,C1-N2-C4-C5 -174°; N2-C4-C5-N6 -92°; C5-N6-O7-H21 -176°; O11-C12-S13-H27 -43°; N2 on C4 equatorial; C5 on C4 axial; S13 on C12 equatorial,3.93
3,C1-N2-C4-C5 70°; N2-C4-C5-N6 42°; C5-N6-O7-H21 -20°; O11-C12-S13-H27 -154°; N2 on C4 axial; C5 on C4 equatorial; S13 on C12 axial; hydrogen bond O7-H···N2 1.74 Å,7.34
4,C1-N2-C4-C5 -177°; N2-C4-C5-N6 -47°; C5-N6-O7-H21 13°; O11-C12-S13-H27 -51°; N2 on C4 equatorial; C5 on C4 axial; S13 on C12 equatorial; hydrogen bond O7-H···N2 1.85 Å,9.86
5,C1-N2-C4-C5 -149°; N2-C4-C5-N6 -105°; C5-N6-O7-H21 -179°; O11-C12-S13-H27 -56°; N2 on C4 axial; C5 on C4 equatorial; S13 on C12 axial,11.95

**CN(C)[C@]1(/C=N\O)CSCO[C@@H]1S**

conformer,shape,relative energy (kJ/mol)
1,C1-N2-C4-C5 -34°; N2-C4-C5-N6 -58°; C5-N6-O7-H21 -178°; O11-C12-S13-H27 32°; N2 on C4 equatorial; C5 on C4 axial; S13 on C12 axial,0.00
2,C1-N2-C4-C5 -57°; N2-C4-C5-N6 -85°; C5-N6-O7-H21 -176°; O11-C12-S13-H27 43°; N2 on C4 equatorial; C5 on C4 axial; S13 on C12 axial,0.10
3,C1-N2-C4-C5 103°; N2-C4-C5-N6 -60°; C5-N6-O7-H21 -178°; O11-C12-S13-H27 -164°; N2 on C4 equatorial; C5 on C4 axial; S13 on C12 axial,2.35
4,C1-N2-C4-C5 58°; N2-C4-C5-N6 84°; C5-N6-O7-H21 176°; O11-C12-S13-H27 -148°; N2 on C4 equatorial; C5 on C4 axial; S13 on C12 axial,4.53
5,C1-N2-C4-C5 -159°; N2-C4-C5-N6 27°; C5-N6-O7-H21 -8°; O11-C12-S13-H27 -165°; N2 on C4 axial; C5 on C4 equatorial; S13 on C12 equatorial; hydrogen bond O7-H···N2 1.73 Å,11.45

**CC(=O)c1nc(C(=O)N[C@H]2CCC[C@H](Cl)[C@]2(CO)C(C)C)cs1**

conformer,shape,relative energy (kJ/mol)
1,C1-C2-C4-N5 0°; N5-C6-C7-O8 179°; C6-C7-N9-C10 -180°; C7-N9-C10-C11 86°; C14-C16-C17-O18 -178°; N9 on C10 equatorial; Cl15 on C14 axial; C17 on C16 axial; C19 on C16 equatorial; hydrogen bond N9-H···O18 2.05 Å,0.00
2,C1-C2-C4-N5 0°; N5-C6-C7-O8 180°; C6-C7-N9-C10 -176°; C7-N9-C10-C11 127°; C14-C16-C17-O18 -84°; N9 on C10 axial; Cl15 on C14 equatorial; C17 on C16 equatorial; C19 on C16 axial,11.36
3,C1-C2-C4-N5 -1°; N5-C6-C7-O8 178°; C6-C7-N9-C10 180°; C7-N9-C10-C11 87°; C14-C16-C17-O18 -55°; N9 on C10 equatorial; Cl15 on C14 axial; C17 on C16 axial; C19 on C16 equatorial,13.27
4,C1-C2-C4-N5 1°; N5-C6-C7-O8 -28°; C6-C7-N9-C10 177°; C7-N9-C10-C11 87°; C14-C16-C17-O18 -178°; N9 on C10 equatorial; Cl15 on C14 axial; C17 on C16 axial; C19 on C16 equatorial; hydrogen bond N9-H···O18 2.01 Å,23.18
5,C1-C2-C4-N5 -2°; N5-C6-C7-O8 175°; C6-C7-N9-C10 -176°; C7-N9-C10-C11 131°; C14-C16-C17-O18 43°,25.85